**Enthalpies of isomers (computed, gas phase, 298.15 K)**

**C6H12FNO (±0.4 kcal/mol)**

isomer: relative enthalpy (kcal/mol)
CCCN(C)C(=O)CF: 12.1
CC(C)CNC(=O)CF: 0.0
CCCC(=O)N(C)CF: 4.6
CN(C)/C=C/OCCF: 50.1

**C7H12O2 (±0.4 kcal/mol)**

C=COC(=O)CC(C)C: 8.1
C=CCCC(=O)CCO: 20.3
C=C(C)CC(=O)OCC: 7.0
C=CC[C@H](C)CC(=O)O: 0.0
CCC(=O)OCC1CC1: 15.3
CCOC(=O)CC1CC1: 15.9
O=COCCC1CCC1: 20.1
CC(=O)CCCC(C)=O: 0.3
O=CCCCCCC=O: 15.3
O=CC[C@H](O)CC1CC1: 29.6
C=CCC(=O)OC(C)C: 6.4
C=CCC(=O)OCCC: 10.4

**C7H12OS (±0.19 kcal/mol)**

CC(=O)[C@H]1CCC[C@H]1S: 1.1
CC(=O)[C@H]1CCC[C@@H]1S: 0.0

**C7H10O2 (±0.4 kcal/mol)**

CC=C=CCOC(C)=O: 6.6
C#C[C@H](O)[C@H](O)CC=C: 35.4
C#CCCC(=O)COC: 33.3
C=C(C)[C@H](C=O)CC=O: 0.0
C=C(OC(C)=O)C1CC1: 2.3
O=C1CCC[C@H]1[C@@H]1CO1: 4.0
O=C(/C=C/C1CC1)CO: 10.5
C=C/C=C(/C=O)CCO: 5.4

**C11H12N2O3 (±0.3 kcal/mol)**

Nc1ccc(/C=N\OC(=O)C[C@H]2CO2)cc1: 1.6
Nc1ccc(/C=N/OC(=O)C[C@H]2CO2)cc1: 0.0

**C16H21N3OS (±0.3 kcal/mol)**

C#C[C@H]1[C@@H]2CCN[C@H]2CC[C@H]1SCc1cnncc1CO: 2.4
C#C[C@H]1[C@H]2CCN[C@H]2CC[C@@H]1SCc1cnncc1CO: 0.0
C#C[C@H]1[C@H]2CCN[C@H]2CC[C@H]1SCc1cnncc1CO: 4.0
C#C[C@H]1[C@H]2CCN[C@@H]2CC[C@@H]1SCc1cnncc1CO: 2.8

**C6H10O3 (±0.19 kcal/mol)**

COC[C@H]1C[C@@H]1C(=O)O: 0.0
COC[C@H]1C[C@H]1C(=O)O: 0.8

**C8H12O2 (±0.2 kcal/mol)**

C/C=C(/OC(C)=O)C1CC1: 1.0
C/C=C(\OC(C)=O)C1CC1: 0.0